# Enthalpies of isomers (calculated, gas phase, 298.15 K)

## C15H11ClFN (±3 kJ/mol)

| isomer | ΔH relative to the lowest isomer listed (kJ/mol) |
| --- | --- |
| Fc1ccc(/C=C/C=N/c2ccc(Cl)cc2)cc1 | 62 |
| N#C[C@@H](Cc1ccc(F)cc1)c1ccc(Cl)cc1 | 0 |
| N#C[C@@H](Cc1ccc(Cl)cc1)c1ccc(F)cc1 | 0 |

## C9H16BrNO (±0.9 kJ/mol)

| isomer | ΔH relative to the lowest isomer listed (kJ/mol) |
| --- | --- |
| NC[C@@H]1C[C@@H](Br)C[C@H]2OCC[C@H]12 | 11 |
| NC[C@@H]1C[C@@H](Br)C[C@H]2OCC[C@@H]12 | 3 |
| NC[C@@H]1C[C@H](Br)C[C@@H]2OCC[C@@H]12 | 0 |
| NC[C@@H]1C[C@@H](Br)C[C@@H]2OCC[C@@H]12 | 0 |